Electron affinities of radicals, calculated (isolated molecules, 298.15 K, ±2 kJ/mol)

{"radical": "CC([NH])(N)C#N", "anion": "CC([NH-])(N)C#N", "electron_affinity_kj_per_mol": 183}
{"radical": "CCC(C)([NH])C#N", "anion": "CCC(C)([NH-])C#N", "electron_affinity_kj_per_mol": 165}
{"radical": "CCC([NH])(C#N)CCC(C)=O", "anion": "CCC([NH-])(C#N)CCC(C)=O", "electron_affinity_kj_per_mol": 189}
{"radical": "CCC(N)(C#N)C[CH]C(C)=O", "anion": "CCC(N)(C#N)C[CH-]C(C)=O", "electron_affinity_kj_per_mol": 234}
{"radical": "[CH2]C(=O)CCC(N)(C#N)CC", "anion": "[CH2-]C(=O)CCC(N)(C#N)CC", "electron_affinity_kj_per_mol": 242}
{"radical": "CCC([NH])(C#N)CCN", "anion": "CCC([NH-])(C#N)CCN", "electron_affinity_kj_per_mol": 185}
{"radical": "CCC(N)(C#N)CC[NH]", "anion": "CCC(N)(C#N)CC[NH-]", "electron_affinity_kj_per_mol": 147}
{"radical": "CCC([NH])(C#N)Cc1ccccc1", "anion": "CCC([NH-])(C#N)Cc1ccccc1", "electron_affinity_kj_per_mol": 179}
{"radical": "CCC([NH])(C#N)c1ccc(F)cc1", "anion": "CCC([NH-])(C#N)c1ccc(F)cc1", "electron_affinity_kj_per_mol": 198}
{"radical": "CCC([NH])(C#N)c1ccc(N)cc1", "anion": "CCC([NH-])(C#N)c1ccc(N)cc1", "electron_affinity_kj_per_mol": 174}
{"radical": "CCC(N)(C#N)c1ccc([NH])cc1", "anion": "CCC(N)(C#N)c1ccc([NH-])cc1", "electron_affinity_kj_per_mol": 192}
{"radical": "CCCC([NH])(C#N)C(C)(C)C", "anion": "CCCC([NH-])(C#N)C(C)(C)C", "electron_affinity_kj_per_mol": 170}